Enthalpies of isomers (calculated, gas phase, 298.15 K)

C9H14O3 (±0.2 kcal/mol)

| isomer | enthalpy above the lowest of these (kcal/mol) |
| --- | --- |
| CC(=O)C[C@H]1CC[C@@H]1OC(C)=O | 0.0 |
| CC(=O)C[C@H]1CC[C@H]1OC(C)=O | 1.6 |

C7H5F3N2O5 (±0.7 kcal/mol)

| isomer | enthalpy above the lowest of these (kcal/mol) |
| --- | --- |
| C[C@](OC(F)(F)F)(c1cnc(C=O)o1)[N+](=O)[O-] | 30.6 |
| COC(=O)[C@H](OC(F)(F)F)C(=O)c1cnno1 | 0.0 |

C6H5NOS (±0.4 kcal/mol)

| isomer | enthalpy above the lowest of these (kcal/mol) |
| --- | --- |
| O=C=NCc1cccs1 | 0.0 |
| C#CCC(=S)OCC#N | 58.8 |

C13H22N2O4S (±0.3 kcal/mol)

| isomer | enthalpy above the lowest of these (kcal/mol) |
| --- | --- |
| C[C@H]1C[C@H](C(=O)O)[C@@H]2CNCC[C@@H]2CS[C@@H]1C[N+](=O)[O-] | 3.0 |
| C[C@H]1C[C@H](C(=O)O)[C@@H]2CNCC[C@@H]2CS[C@H]1C[N+](=O)[O-] | 1.8 |
| C[C@H]1C[C@H](C(=O)O)[C@H]2CNCC[C@H]2CS[C@@H]1C[N+](=O)[O-] | 0.8 |
| C[C@H]1C[C@H](C(=O)O)[C@H]2CNCC[C@H]2CS[C@H]1C[N+](=O)[O-] | 0.0 |

C9H12O2 (±0.2 kcal/mol)

| isomer | enthalpy above the lowest of these (kcal/mol) |
| --- | --- |
| C=CC(=O)/C=C\[C@H](O)C(=C)C | 0.9 |
| C=CC(=O)/C=C/[C@H](O)C(=C)C | 0.0 |

C10H16O (±0.2 kcal/mol)

| isomer | enthalpy above the lowest of these (kcal/mol) |
| --- | --- |
| C=CC/C=C\CO[C@H](C)C=C | 0.9 |
| C=CC/C=C/CO[C@H](C)C=C | 0.0 |

C10H11N3 (±0.2 kcal/mol)

| isomer | enthalpy above the lowest of these (kcal/mol) |
| --- | --- |
| C/N=C(/N)Cc1ccc(C#N)cc1 | 2.4 |
| C/N=C(\N)Cc1ccc(C#N)cc1 | 0.0 |

C18H30N2O2 (±0.9 kcal/mol)

| isomer | enthalpy above the lowest of these (kcal/mol) |
| --- | --- |
| C#C[C@]1(CO[C@H]2[C@@H]3C[C@@H](NC)C[C@H](C)[C@@H]32)C[C@H](OC)CCN1 | 103.0 |
| C=C[C@]1(NC(=O)C2CCCOCCC2)CCN[C@H]2CCC[C@H]21 | 32.1 |
| O=C(NC1CCCCC1)N1CO[C@H]2CCC[C@H]2[C@H]2CCC[C@@H]21 | 0.0 |
| CC(C)CCOc1c(NN)cccc1[C@H](CO)C1CCCC1 | 45.9 |
| CC(C)[C@]1(C)CCC[C@H](O[C@@H](CN)[C@H]2CNc3cocc32)C1 | 44.6 |
| O=C(CO[C@]12CCCCN[C@H]1C[C@@H]1CCCC[C@H]1N2)C1CC1 | 38.8 |